Computed effects of one substituent (gas phase, 298.15 K, ±0.02 eV)

**Bond dissociation enthalpy**

substituent,molecule,product,bond dissociation enthalpy (eV)
methoxy,COC(NC(=O)c1ccccc1)N(C)C,COC(NC(=O)c1c[c]ccc1)N(C)C + [H],4.889
fluoro,CN(C)C(F)NC(=O)c1ccccc1,CN(C)C(F)NC(=O)c1c[c]ccc1 + [H],4.897
methoxycarbonyl,COC(=O)C(NC(=O)c1ccccc1)N(C)C,COC(=O)C(NC(=O)c1c[c]ccc1)N(C)C + [H],4.902
tert-butyl,CN(C)C(NC(=O)c1ccccc1)C(C)(C)C,CN(C)C(NC(=O)c1c[c]ccc1)C(C)(C)C + [H],4.888
chloro,CN(C)C(Cl)NC(=O)c1ccccc1,CN(C)C(Cl)NC(=O)c1c[c]ccc1 + [H],4.899
amino,CN(C)C(N)NC(=O)c1ccccc1,CN(C)C(N)NC(=O)c1c[c]ccc1 + [H],4.892
isopropyl,CC(C)C(NC(=O)c1ccccc1)N(C)C,CC(C)C(NC(=O)c1c[c]ccc1)N(C)C + [H],4.888
mercapto,CN(C)C(S)NC(=O)c1ccccc1,CN(C)C(S)NC(=O)c1c[c]ccc1 + [H],4.892
aminomethyl,CN(C)C(CN)NC(=O)c1ccccc1,CN(C)C(CN)NC(=O)c1c[c]ccc1 + [H],4.885
methyl,CC(NC(=O)c1ccccc1)N(C)C,CC(NC(=O)c1c[c]ccc1)N(C)C + [H],4.889
ethyl,CCC(NC(=O)c1ccccc1)N(C)C,CCC(NC(=O)c1c[c]ccc1)N(C)C + [H],4.893
formyl,CN(C)C(C=O)NC(=O)c1ccccc1,CN(C)C(C=O)NC(=O)c1c[c]ccc1 + [H],4.892
trifluoromethyl,CN(C)C(NC(=O)c1ccccc1)C(F)(F)F,CN(C)C(NC(=O)c1c[c]ccc1)C(F)(F)F + [H],4.897
cyclopropyl,CN(C)C(NC(=O)c1ccccc1)C1CC1,CN(C)C(NC(=O)c1c[c]ccc1)C1CC1 + [H],4.892
acetamido,CC(=O)NC(NC(=O)c1ccccc1)N(C)C,CC(=O)NC(NC(=O)c1c[c]ccc1)N(C)C + [H],4.893
acetyl,CC(=O)C(NC(=O)c1ccccc1)N(C)C,CC(=O)C(NC(=O)c1c[c]ccc1)N(C)C + [H],4.894
carbamoyl,CN(C)C(NC(=O)c1ccccc1)C(N)=O,CN(C)C(NC(=O)c1c[c]ccc1)C(N)=O + [H],4.889
dimethylamino,CN(C)C(NC(=O)c1ccccc1)N(C)C,CN(C)C(NC(=O)c1c[c]ccc1)N(C)C + [H],4.889
hydroxy,CN(C)C(O)NC(=O)c1ccccc1,CN(C)C(O)NC(=O)c1c[c]ccc1 + [H],4.893
bromo,CN(C)C(Br)NC(=O)c1ccccc1,CN(C)C(Br)NC(=O)c1c[c]ccc1 + [H],4.901

substituent,molecule,product,bond dissociation enthalpy (eV)
phenyl,O=CCOC(=O)Cc1ccccc1,O=[C]OCC=O + [CH2]c1ccccc1,3.579
chloro,O=CCOC(=O)CCl,O=[C]OCC=O + [CH2]Cl,3.859
H,CC(=O)OCC=O,[CH3] + O=[C]OCC=O,4.177
nitro,O=CCOC(=O)C[N+](=O)[O-],O=[C]OCC=O + [CH2][N+](=O)[O-],3.884
mercapto,O=CCOC(=O)CS,O=[C]OCC=O + [CH2]S,3.784
isopropyl,CC(C)CC(=O)OCC=O,[CH2]C(C)C + O=[C]OCC=O,4.171
dimethylamino,CN(C)CC(=O)OCC=O,[CH2]N(C)C + O=[C]OCC=O,3.717
bromo,O=CCOC(=O)CBr,O=[C]OCC=O + [CH2]Br,3.940
aminomethyl,NCCC(=O)OCC=O,[CH2]CN + O=[C]OCC=O,4.219
azido,[N-]=[N+]=NCC(=O)OCC=O,[CH2]N=[N+]=[N-] + O=[C]OCC=O,3.667
methylthio,CSCC(=O)OCC=O,[CH2]SC + O=[C]OCC=O,3.759
hydroxymethyl,O=CCOC(=O)CCO,O=[C]OCC=O + [CH2]CO,4.255
ethynyl,C#CCC(=O)OCC=O,C#C[CH2] + O=[C]OCC=O,3.537
acetyl,CC(=O)CC(=O)OCC=O,[CH2]C(C)=O + O=[C]OCC=O,3.845
formyl,O=CCOC(=O)CC=O,O=[C]OCC=O + [CH2]C=O,3.749
methoxy,COCC(=O)OCC=O,[CH2]OC + O=[C]OCC=O,3.890
ethyl,CCCC(=O)OCC=O,[CH2]CC + O=[C]OCC=O,4.157
methoxycarbonyl,COC(=O)CC(=O)OCC=O,[CH2]C(=O)OC + O=[C]OCC=O,3.876
tert-butyl,CC(C)(C)CC(=O)OCC=O,[CH2]C(C)(C)C + O=[C]OCC=O,4.177
amino,NCC(=O)OCC=O,[CH2]N + O=[C]OCC=O,3.846

**Deprotonation enthalpy**

substituent,molecule,product,deprotonation enthalpy (eV)
mercapto,O=P(O)(O)OC(S)CO,O=P([O-])(O)OC(S)CO,13.825
4-fluorophenyl,O=P(O)(O)OC(CO)c1ccc(F)cc1,O=P([O-])(O)OC(CO)c1ccc(F)cc1,13.804
acetyl,CC(=O)C(CO)OP(=O)(O)O,CC(=O)C(CO)OP(=O)([O-])O,14.160
methoxycarbonyl,COC(=O)C(CO)OP(=O)(O)O,COC(=O)C(CO)OP(=O)([O-])O,14.101
cyanomethyl,N#CCC(CO)OP(=O)(O)O,N#CCC(CO)OP(=O)([O-])O,13.612
dimethylphosphino,CP(C)C(CO)OP(=O)(O)O,CP(C)C(CO)OP(=O)([O-])O,13.892
2-oxopropyl,CC(=O)CC(CO)OP(=O)(O)O,CC(=O)CC(CO)OP(=O)([O-])O,13.848
isopropenyl,C=C(C)C(CO)OP(=O)(O)O,C=C(C)C(CO)OP(=O)([O-])O,13.946
chloromethyl,O=P(O)(O)OC(CO)CCl,O=P([O-])(O)OC(CO)CCl,13.768
4-methylphenyl,Cc1ccc(C(CO)OP(=O)(O)O)cc1,Cc1ccc(C(CO)OP(=O)([O-])O)cc1,13.909
hydroxy,O=P(O)(O)OC(O)CO,O=P([O-])(O)OC(O)CO,13.921
carboxymethyl,O=C(O)CC(CO)OP(=O)(O)O,O=C(O)CC(CO)OP(=O)([O-])O,13.512
aminomethyl,NCC(CO)OP(=O)(O)O,NCC(CO)OP(=O)([O-])O,14.150
nitro,O=[N+]([O-])C(CO)OP(=O)(O)O,O=[N+]([O-])C(CO)OP(=O)([O-])O,13.565
4-methoxyphenyl,COc1ccc(C(CO)OP(=O)(O)O)cc1,COc1ccc(C(CO)OP(=O)([O-])O)cc1,13.928
methoxy,COC(CO)OP(=O)(O)O,COC(CO)OP(=O)([O-])O,13.887
4-cyanophenyl,N#Cc1ccc(C(CO)OP(=O)(O)O)cc1,N#Cc1ccc(C(CO)OP(=O)([O-])O)cc1,13.590
4-nitrophenyl,O=[N+]([O-])c1ccc(C(CO)OP(=O)(O)O)cc1,O=[N+]([O-])c1ccc(C(CO)OP(=O)([O-])O)cc1,13.674
4-pyridyl,O=P(O)(O)OC(CO)c1ccncc1,O=P([O-])(O)OC(CO)c1ccncc1,13.669
formyl,O=CC(CO)OP(=O)(O)O,O=CC(CO)OP(=O)([O-])O,13.968